Reaction thermochemistry (computed, isolated molecules, 298.15 K, ±3 kJ/mol):

{"reaction": "CC(=O)OC1CC=CCC1C=N = CC(=O)OC=CC=N + C=CC=C (1,3-butadiene)", "reaction_enthalpy_kj_per_mol": 163.3, "gibbs_energy_of_reaction_kj_per_mol": 100.6}
{"reaction": "CC(=O)OC(Br)C(Br)C=N = CC(=O)OC=CC=N + BrBr (bromine)", "reaction_enthalpy_kj_per_mol": 96.2, "gibbs_energy_of_reaction_kj_per_mol": 48.5}
{"reaction": "CC(=O)OC=CCN = CC(=O)OC=CC=N + [H][H] (hydrogen)", "reaction_enthalpy_kj_per_mol": 82.0, "gibbs_energy_of_reaction_kj_per_mol": 47.9}
{"reaction": "C=COC(C)=O (vinyl acetate) + CC=N = CC(=O)OC=CC=N + C (methane)", "reaction_enthalpy_kj_per_mol": -28.5, "gibbs_energy_of_reaction_kj_per_mol": -18.9}
{"reaction": "CC(=O)OC(Br)CC=NF = CC(=O)OC=CC=NF + Br (hydrogen bromide)", "reaction_enthalpy_kj_per_mol": 52.5, "gibbs_energy_of_reaction_kj_per_mol": 7.7}
{"reaction": "C=COC(C)=O (vinyl acetate) + CC=NF = CC(=O)OC=CC=NF + C (methane)", "reaction_enthalpy_kj_per_mol": -24.9, "gibbs_energy_of_reaction_kj_per_mol": -15.3}
{"reaction": "O=C(CCl)OC=CC=NF + Cl (hydrogen chloride) = CC(=O)OC=CC=NF + ClCl (chlorine)", "reaction_enthalpy_kj_per_mol": 89.3, "gibbs_energy_of_reaction_kj_per_mol": 86.2}
{"reaction": "CC(=O)OC(O)CC=NF = CC(=O)OC=CC=NF + O (water)", "reaction_enthalpy_kj_per_mol": 65.5, "gibbs_energy_of_reaction_kj_per_mol": 16.5}
{"reaction": "CC(C)(C=CC=N)CCl + Cl (hydrogen chloride) = CC(C)(C)C=CC=N + ClCl (chlorine)", "reaction_enthalpy_kj_per_mol": 117.5, "gibbs_energy_of_reaction_kj_per_mol": 115.1}
{"reaction": "CC(C)(C)C(O)CC=N = CC(C)(C)C=CC=N + O (water)", "reaction_enthalpy_kj_per_mol": 37.7, "gibbs_energy_of_reaction_kj_per_mol": -12.1}
{"reaction": "CC(C)(C)C(Cl)CC=N = CC(C)(C)C=CC=N + Cl (hydrogen chloride)", "reaction_enthalpy_kj_per_mol": 44.7, "gibbs_energy_of_reaction_kj_per_mol": 0.0}
{"reaction": "CC(C)(C)C1CC=CCC1C=N = CC(C)(C)C=CC=N + C=CC=C (1,3-butadiene)", "reaction_enthalpy_kj_per_mol": 130.4, "gibbs_energy_of_reaction_kj_per_mol": 66.7}
{"reaction": "CC(C=CC=N[Si](C)(C)C)CCl + Cl (hydrogen chloride) = CC(C)C=CC=N[Si](C)(C)C + ClCl (chlorine)", "reaction_enthalpy_kj_per_mol": 122.5, "gibbs_energy_of_reaction_kj_per_mol": 117.6}
{"reaction": "CC(C)C(Br)CC=N[Si](C)(C)C = CC(C)C=CC=N[Si](C)(C)C + Br (hydrogen bromide)", "reaction_enthalpy_kj_per_mol": 63.5, "gibbs_energy_of_reaction_kj_per_mol": 14.5}
{"reaction": "CC(C)C1CC=CCC1C=N[Si](C)(C)C = CC(C)C=CC=N[Si](C)(C)C + C=CC=C (1,3-butadiene)", "reaction_enthalpy_kj_per_mol": 150.4, "gibbs_energy_of_reaction_kj_per_mol": 83.8}
{"reaction": "CC(C)C=CCN[Si](C)(C)C = CC(C)C=CC=N[Si](C)(C)C + [H][H] (hydrogen)", "reaction_enthalpy_kj_per_mol": 89.8, "gibbs_energy_of_reaction_kj_per_mol": 52.9}
{"reaction": "CC(C)N=CCC(Cl)C(F)F = CC(C)N=CC=CC(F)F + Cl (hydrogen chloride)", "reaction_enthalpy_kj_per_mol": 49.4, "gibbs_energy_of_reaction_kj_per_mol": 2.0}
{"reaction": "CC (ethane) + CCN=CC=CC(F)F = CC(C)N=CC=CC(F)F + C (methane)", "reaction_enthalpy_kj_per_mol": -24.8, "gibbs_energy_of_reaction_kj_per_mol": -20.3}
{"reaction": "CC(C)N=CCC(O)C(F)F = CC(C)N=CC=CC(F)F + O (water)", "reaction_enthalpy_kj_per_mol": 49.0, "gibbs_energy_of_reaction_kj_per_mol": -1.7}
{"reaction": "CC(CCl)N=CC=CC(F)F + Cl (hydrogen chloride) = CC(C)N=CC=CC(F)F + ClCl (chlorine)", "reaction_enthalpy_kj_per_mol": 113.6, "gibbs_energy_of_reaction_kj_per_mol": 110.8}